# Enthalpies of isomers (computed, gas phase, 298.15 K)

## C6H7BrO (±0.008 eV)

isomer,ΔH relative to the lowest isomer listed (eV)
O/C=C/C=C/C=C\Br,0.000
O/C=C/C=C/C=C/Br,0.030
O/C=C/C=C\C=C/Br,0.065
O/C=C/C=C\C=C\Br,0.081

## C7H13NO3 (±0.02 eV)

isomer,ΔH relative to the lowest isomer listed (eV)
CC(=O)C[C@H](CN)CC(=O)O,0.000
CC(=O)N[C@H](CC=O)CCO,0.325
NC[C@H](CCC(=O)O)[C@H]1CO1,1.304